Computed conformers (gas phase, atoms numbered as in the SMILES, hydrogens last, from a machine-learned potential, ±0.1 kcal/mol)

c1c([C@@H]2CO2)noc1[C@@H]1CO1:

conformer  shape                                 ΔE (kcal/mol)
1          C1-C2-C3-C4 38°; O7-C8-C9-C10 -122°   0.00
2          C1-C2-C3-C4 112°; O7-C8-C9-C10 -120°  2.28

18
c1c([C@@H]2CO2)noc1[C@@H]1CO1 conformer 1, 0.00 kcal/mol
C 0.165 0.181 -0.045
C -0.816 -0.295 -0.956
C -1.309 0.351 -2.184
C -0.389 1.084 -3.057
O -1.272 1.780 -2.179
N -1.292 -1.463 -0.605
O -0.618 -1.803 0.567
C 0.232 -0.809 0.876
C 1.022 -0.973 2.105
C 0.942 0.026 3.176
O 2.051 -0.007 2.278
H 0.717 1.102 -0.068
H -2.201 -0.088 -2.610
H -0.620 1.174 -4.109
H 0.658 1.134 -2.786
H 1.289 -1.992 2.358
H 1.166 -0.270 4.192
H 0.275 0.868 3.046

18
c1c([C@@H]2CO2)noc1[C@@H]1CO1 conformer 2, 2.28 kcal/mol
C -0.474 0.169 -0.079
C 0.708 0.097 -0.864
C 0.914 0.598 -2.243
C 1.806 1.725 -2.498
O 0.386 1.897 -2.500
N 1.684 -0.506 -0.233
O 1.161 -0.862 1.009
C -0.116 -0.448 1.072
C -0.839 -0.735 2.321
C -2.056 -1.553 2.305
O -2.122 -0.132 2.416
H -1.413 0.631 -0.322
H 0.740 -0.118 -3.037
H 2.320 2.175 -1.659
H 2.278 1.819 -3.466
H -0.240 -0.708 3.223
H -2.337 -2.096 3.197
H -2.398 -1.952 1.359

c1ccc(-c2cc(C3CC3)on2)cc1:

conformer  shape                             ΔE (kcal/mol)
1          C3-C4-C5-C6 0°; C6-C7-C8-C9 -35°  0.00
2          C3-C4-C5-C6 20°; C6-C7-C8-C9 11°  0.00

c1ccc(Oc2ccno2)cc1:

conformer  shape                               ΔE (kcal/mol)
1          C3-C4-O5-C6 97°; C4-O5-C6-C7 -2°    0.00
2          C3-C4-O5-C6 33°; C4-O5-C6-C7 -134°  0.64

19
c1ccc(Oc2ccno2)cc1 conformer 1, 0.00 kcal/mol
C 2.695 -0.194 1.147
C 2.561 0.577 -0.002
C 1.313 1.067 -0.374
C 0.219 0.773 0.421
O -1.024 1.300 0.071
C -1.801 0.467 -0.622
C -1.649 -0.793 -1.107
C -2.897 -1.015 -1.741
N -3.710 0.004 -1.645
O -2.995 0.972 -0.914
C 0.329 0.008 1.570
C 1.581 -0.477 1.931
H 3.667 -0.568 1.436
H 3.426 0.802 -0.609
H 1.181 1.671 -1.260
H -0.797 -1.440 -1.025
H -3.236 -1.890 -2.270
H -0.550 -0.193 2.165
H 1.685 -1.071 2.828

19
c1ccc(Oc2ccno2)cc1 conformer 2, 0.64 kcal/mol
C -0.548 2.907 -0.968
C 0.410 2.362 -0.120
C 0.539 0.983 0.007
C -0.311 0.166 -0.723
O -0.206 -1.223 -0.689
C 0.185 -1.785 0.457
C 1.101 -2.754 0.700
C 0.963 -2.961 2.095
N 0.059 -2.186 2.636
O -0.456 -1.428 1.576
C -1.269 0.687 -1.576
C -1.383 2.067 -1.696
H -0.643 3.979 -1.059
H 1.064 3.009 0.447
H 1.280 0.554 0.666
H 1.759 -3.228 -0.003
H 1.498 -3.645 2.733
H -1.910 0.014 -2.126
H -2.131 2.483 -2.355

c1coc(-c2cc(-c3ccco3)on2)c1:

conformer  shape                                ΔE (kcal/mol)
1          O3-C4-C5-C6 0°; C6-C7-C8-C9 180°     0.00
2          O3-C4-C5-C6 -180°; C6-C7-C8-C9 180°  1.26
3          O3-C4-C5-C6 -180°; C6-C7-C8-C9 -1°   3.15

c1coc(-c2cc(C3CC3)no2)c1:

conformer  shape                                 ΔE (kcal/mol)
1          O3-C4-C5-C6 -1°; C6-C7-C8-C9 34°      0.00
2          O3-C4-C5-C6 0°; C6-C7-C8-C9 159°      0.30
3          O3-C4-C5-C6 179°; C6-C7-C8-C9 35°     1.89
4          O3-C4-C5-C6 -171°; C6-C7-C8-C9 -124°  2.13

c1csc(-c2cc(C3CCC3)on2)c1:

conformer  shape                                ΔE (kcal/mol)
1          S3-C4-C5-C6 180°; C6-C7-C8-C9 -127°  0.00
2          S3-C4-C5-C6 180°; C6-C7-C8-C9 53°    0.88
3          S3-C4-C5-C6 173°; C6-C7-C8-C9 98°    1.11
4          S3-C4-C5-C6 1°; C6-C7-C8-C9 52°      1.26
5          S3-C4-C5-C6 -9°; C6-C7-C8-C9 98°     1.51